# Calculated geometry and vibrations (gas phase, Å, at the energy minimum)

## CO[C@@H](c1ccnc(C(C)(C)CCl)c1)[C@H]1C[C@@H](C(C)=O)C1, C17H24ClNO2

45
CO[C@@H](c1ccnc(C(C)(C)CCl)c1)[C@H]1C[C@@H](C(C)=O)C1
C 1.6410 -0.5993 1.8632
C 1.7279 2.9689 1.1695
Cl -1.4257 2.5660 -3.7350
H -2.5222 0.0294 4.6798
H 0.7623 3.2137 1.6216
C -2.5878 -0.0322 -2.3011
C -1.1634 -0.8440 3.2749
H -2.1602 -1.6947 -4.4265
O -1.7694 -0.4278 2.3086
H -0.1098 -1.6821 0.9493
C -1.6819 -0.6575 4.6773
H -3.4686 -0.1819 -2.9263
C 1.1724 0.4823 -0.3389
H -0.3851 -1.6300 -4.4203
H 3.3009 0.6270 -0.6324
C 0.1636 -1.5501 3.1577
H -2.2784 0.7216 -4.9046
H 1.1219 0.4099 3.7964
H 1.1631 -2.7362 1.6001
H -1.2553 -2.2977 -3.0344
H 0.1633 -2.4157 3.8201
H 3.1186 0.2256 -3.0828
C -1.3823 0.8695 -4.3066
C 0.6541 -1.7825 1.7167
C -0.0521 0.0800 -2.3701
H -0.9586 0.3157 -0.4242
H -0.4948 0.7774 -4.9239
N 1.0734 0.0543 -3.0950
C -1.2778 -1.5287 -3.8067
C 2.3379 0.4619 -1.0950
H -2.5948 -0.7977 -1.5254
C -1.3339 -0.1384 -3.1605
C -0.0398 0.2917 -0.9933
H -2.0025 -1.6247 5.0670
C 1.2141 0.6751 1.1574
H 1.6417 3.0652 0.0844
C 2.2315 0.2457 -2.4620
H 2.4820 3.6608 1.5330
H -0.8904 -0.2925 5.3322
O 2.1431 1.6699 1.5441
H 0.2086 0.9586 1.4937
H 2.1533 -1.0186 3.9765
H 2.6728 -0.8114 1.5851
C 1.3602 -0.5703 3.3832
H -2.6728 0.9438 -1.8270

Vibrational wavenumbers, cm⁻¹: 18, 22, 26, 46, 65, 72, 83, 105, 116, 120, 152, 163, 190, 202, 213, 243, 251, 254, 272, 279, 297, 310, 323, 335, 366, 383, 424, 435, 452, 494, 516, 537, 573, 580, 655, 669, 736, 747, 771, 785, 792, 811, 846, 860, 887, 914, 928, 932, 954, 958, 962, 983, 987, 994, 995, 1010, 1012, 1035, 1057, 1073, 1108, 1112, 1132, 1146, 1149, 1172, 1186, 1192, 1196, 1200, 1207, 1234, 1249, 1258, 1262, 1267, 1276, 1286, 1311, 1317, 1327, 1343, 1368, 1374, 1396, 1401, 1403, 1420, 1448, 1472, 1473, 1474, 1481, 1486, 1494, 1494, 1497, 1500, 1509, 1513, 1518, 1524, 1613, 1649, 1760, 3001, 3004, 3032, 3038, 3042, 3062, 3066, 3072, 3079, 3086, 3086, 3106, 3111, 3111, 3128, 3128, 3132, 3141, 3141, 3162, 3162, 3166, 3198, 3200
Zero-point energy: 10.410 eV
Entropy at 298.15 K (vibrations below 60 cm^-1 counted as 60): 650.1 J/(mol K)
Rotational constants (GHz): 0.428, 0.167, 0.150

## CO[C@@H](c1ccnc(C(C)(C)CCl)c1)[C@H]1C[C@H](C(C)=O)C1, C17H24ClNO2

45
CO[C@@H](c1ccnc(C(C)(C)CCl)c1)[C@H]1C[C@H](C(C)=O)C1
C -3.8668 2.3038 -0.7456
H 1.7697 -2.0159 4.0924
C -4.7160 3.5479 -0.8069
H 0.5394 -4.4668 1.5959
H 1.0784 -3.2744 -2.3501
C 1.5731 -2.6091 2.0380
C 0.5396 -3.6949 2.3623
C 2.6398 2.0441 -0.6369
H 2.8008 2.3191 -1.6835
C -2.0176 0.8643 -1.7707
H 1.0387 0.0193 1.2345
C 0.4983 1.2044 -1.1346
H -5.3093 3.6426 0.0970
H -0.4576 -3.2581 2.4124
N 1.2883 -2.9490 -0.3358
C 0.8178 -1.1885 -1.8958
O -4.0323 1.4550 0.1042
C -1.4802 2.8983 -1.2552
H 3.1251 2.7732 0.0048
H 0.6594 -0.8969 -2.9256
C 2.9333 -3.3029 1.9952
H 2.2883 -0.7694 2.9591
C -0.9556 1.5052 -0.8519
H -4.0933 4.4311 -0.9475
H -3.1450 2.5698 -2.7407
C 1.0302 -0.6972 0.4268
C 0.7989 -0.2526 -0.8723
Cl 4.2696 -2.1793 1.5931
H 3.1732 -3.7345 2.9639
H 0.7095 1.4206 -2.1931
C 1.5485 -1.5491 3.1321
C -2.7760 2.2051 -1.7823
H -2.5586 0.0071 -1.3807
O 1.2617 2.0681 -0.3186
H 0.7612 -4.1491 3.3291
C 1.2782 -2.0454 0.6564
H 0.5633 -1.0886 3.2037
H -1.5924 3.6406 -0.4676
H -0.8981 3.3275 -2.0702
H 3.0772 1.0590 -0.4580
H -5.3790 3.4792 -1.6705
H -1.1707 1.2918 0.1951
H 2.9379 -4.0700 1.2275
C 1.0594 -2.5195 -1.5739
H -1.6104 0.6343 -2.7556

Vibrational wavenumbers, cm⁻¹: 16, 19, 38, 42, 64, 67, 72, 93, 114, 123, 144, 154, 182, 192, 203, 241, 252, 253, 260, 300, 311, 312, 330, 337, 342, 405, 423, 436, 458, 474, 514, 539, 566, 588, 647, 654, 730, 745, 767, 773, 783, 819, 852, 855, 900, 917, 925, 936, 942, 960, 964, 984, 984, 990, 995, 1011, 1019, 1036, 1063, 1089, 1108, 1114, 1134, 1147, 1162, 1168, 1186, 1191, 1197, 1198, 1210, 1233, 1249, 1254, 1259, 1270, 1276, 1282, 1303, 1315, 1321, 1342, 1375, 1376, 1397, 1399, 1407, 1420, 1445, 1468, 1473, 1473, 1480, 1486, 1494, 1495, 1496, 1500, 1507, 1511, 1517, 1525, 1615, 1649, 1768, 2955, 3003, 3034, 3038, 3042, 3061, 3062, 3067, 3080, 3084, 3087, 3108, 3112, 3112, 3124, 3127, 3135, 3142, 3144, 3162, 3162, 3166, 3188, 3215
Zero-point energy: 10.403 eV
Entropy at 298.15 K (vibrations below 60 cm^-1 counted as 60): 655.3 J/(mol K)
Rotational constants (GHz): 0.507, 0.137, 0.128

## CO[C@@H](c1ccnc2nccnc12)[C@@H]1CCCC[C@@H](S)CC1, C17H23N3OS

45
CO[C@@H](c1ccnc2nccnc12)[C@@H]1CCCC[C@@H](S)CC1
H 3.6581 0.1689 -2.9185
H 0.3123 -0.2141 3.2298
S 0.1144 4.6140 1.7364
C -1.6254 2.4529 2.0626
H -0.7361 1.8996 -0.5918
C 1.1269 -0.2592 -0.8963
H -2.3171 1.7743 1.5530
C -0.3240 -0.1788 1.1785
C -0.6019 -3.6472 -1.4656
H -3.6622 -3.7132 -2.5552
H -0.3645 -1.2682 1.1198
H -1.1731 0.1724 0.5879
H 0.4248 0.2596 -1.5571
C 1.1471 1.8147 0.4930
C -0.7149 1.6627 3.0101
H 2.0075 2.0260 -0.1397
O 2.4568 0.0120 -1.3035
C 0.9786 0.2896 0.5331
C -0.9360 3.3090 0.9958
N -1.3786 -1.3746 -1.8070
H 2.4272 -1.1038 -3.0597
H -2.2515 3.1286 2.6487
H 2.2571 -4.7647 -0.4197
H 1.4125 2.1810 1.4825
H 1.8156 -0.1324 1.1011
C 0.8511 -1.7422 -0.9850
H -0.8400 5.1580 2.5000
C 2.6254 -0.0893 -2.7023
C -0.0782 2.5769 -0.0408
H -3.2995 -1.2418 -2.5078
C 1.5023 -4.0422 -0.7058
H -1.7174 3.8321 0.4433
H 2.7806 -2.3377 -0.3085
C 1.8021 -2.6641 -0.6322
H 0.2411 2.1755 3.0957
C -0.5232 0.1850 2.6486
H 1.9610 0.6042 -3.2256
N 0.3516 -4.5391 -1.1015
H 0.2510 3.3257 -0.7632
H -1.4099 -0.3589 2.9845
N -1.7876 -4.1735 -1.8750
H -1.1463 1.6925 4.0118
C -2.5072 -1.9119 -2.1981
C -2.7102 -3.3139 -2.2277
C -0.4005 -2.2446 -1.4289

Vibrational wavenumbers, cm⁻¹: 18, 35, 49, 68, 87, 113, 120, 135, 143, 175, 182, 188, 199, 222, 232, 251, 284, 292, 326, 354, 370, 384, 412, 446, 467, 478, 490, 517, 542, 554, 565, 579, 625, 633, 692, 703, 742, 781, 806, 827, 831, 850, 856, 874, 888, 898, 899, 902, 934, 972, 984, 990, 992, 1000, 1008, 1028, 1044, 1066, 1095, 1099, 1110, 1115, 1139, 1144, 1155, 1186, 1189, 1200, 1205, 1225, 1230, 1237, 1262, 1274, 1288, 1295, 1302, 1317, 1325, 1342, 1347, 1361, 1367, 1372, 1383, 1391, 1397, 1406, 1410, 1418, 1419, 1428, 1480, 1484, 1488, 1491, 1499, 1500, 1501, 1512, 1517, 1526, 1533, 1603, 1610, 1643, 2702, 3000, 3010, 3016, 3018, 3028, 3034, 3040, 3048, 3057, 3059, 3059, 3066, 3068, 3079, 3083, 3102, 3121, 3139, 3163, 3164, 3180, 3201
Zero-point energy: 10.375 eV
Entropy at 298.15 K (vibrations below 60 cm^-1 counted as 60): 609.5 J/(mol K)
Rotational constants (GHz): 0.466, 0.153, 0.139

## CO[C@@H](c1ccnnc1)[C@@H](Cl)[C@@H]1C[C@@H](/C=N\O)CC[C@@H]1F, C14H19ClFN3O2

40
CO[C@@H](c1ccnnc1)[C@@H](Cl)[C@@H]1C[C@@H](/C=N\O)CC[C@@H]1F
N 1.0144 -2.2003 -4.7147
C 0.3219 2.3499 2.9978
N 0.5202 -1.4360 -5.6877
H -1.3846 0.6723 -3.8612
C -0.7091 -0.1440 -4.0724
H -2.8602 -1.3061 -2.6923
C -0.1325 -0.8645 1.2925
H 0.8555 3.1288 5.8098
H 1.7500 1.9771 0.7359
O 1.0577 2.5443 5.0763
C -2.8382 -0.9854 -1.6489
C 0.2839 0.4082 0.5684
C 0.5534 0.1513 -0.9157
C -0.2975 -0.6620 2.7827
H 2.2742 1.6032 3.1614
H -0.3497 2.6814 2.2140
H -1.1617 -0.0098 2.9357
F 0.8556 -1.8401 1.0747
Cl 0.7119 1.7281 -1.7590
C 1.3282 1.2653 2.7351
H -0.5710 1.0861 0.6284
H 2.3640 0.3698 1.0878
H 1.1010 -2.6246 -2.7232
H 1.7774 -0.7474 3.3225
C -0.1957 -0.9289 -3.0627
H 0.7773 0.1171 4.4830
N 0.1625 2.9920 4.0899
H -0.6729 0.1276 -6.2150
C 0.6647 -1.9548 -3.4551
O -1.7605 -0.1023 -1.3963
C 0.9423 -0.0516 3.4211
H -0.4766 -1.6854 -1.1089
C 1.5116 1.0379 1.2343
H -3.7499 -0.4429 -1.4193
C -0.5073 -0.7054 -1.6040
H 1.5153 -0.3446 -1.0389
H -2.7713 -1.8713 -1.0101
H -1.0544 -1.2629 0.8682
H -0.5360 -1.6229 3.2387
C -0.3138 -0.4471 -5.3726

Vibrational wavenumbers, cm⁻¹: 28, 33, 50, 57, 68, 77, 98, 113, 139, 148, 167, 174, 191, 221, 222, 246, 260, 273, 307, 329, 360, 379, 393, 416, 434, 456, 525, 545, 572, 639, 648, 677, 683, 700, 712, 753, 773, 806, 859, 861, 874, 900, 910, 913, 936, 954, 968, 977, 1000, 1003, 1013, 1029, 1059, 1067, 1072, 1096, 1113, 1121, 1138, 1162, 1164, 1172, 1186, 1188, 1220, 1222, 1228, 1247, 1279, 1302, 1312, 1318, 1328, 1335, 1348, 1354, 1361, 1370, 1373, 1379, 1392, 1401, 1414, 1415, 1430, 1481, 1483, 1486, 1493, 1500, 1506, 1519, 1601, 1634, 1702, 2989, 3006, 3037, 3039, 3053, 3059, 3065, 3072, 3078, 3095, 3096, 3101, 3120, 3150, 3163, 3164, 3191, 3212, 3844
Zero-point energy: 8.888 eV
Entropy at 298.15 K (vibrations below 60 cm^-1 counted as 60): 617.5 J/(mol K)
Rotational constants (GHz): 0.652, 0.138, 0.133

## CO[C@@H](c1ccnnc1)[C@@H](Cl)[C@H]1C[C@@H](/C=N\O)CC[C@H]1F, C14H19ClFN3O2

40
CO[C@@H](c1ccnnc1)[C@@H](Cl)[C@H]1C[C@@H](/C=N\O)CC[C@H]1F
C -1.2083 -2.6889 3.3314
C -2.0155 1.1998 -0.2214
N -1.4389 -1.5407 3.9630
C 3.3598 -1.0095 1.9395
Cl -0.1301 -2.9528 -1.0428
H 1.6281 -1.4550 -1.2818
N -0.1487 3.7554 -3.6648
C -0.4052 1.8867 -2.0478
H 0.0668 5.4040 -2.8327
C -0.3024 2.5163 -3.4014
H -2.4941 1.4225 -2.3015
H -0.1322 -3.7969 1.8252
C 0.4441 -1.7245 1.9360
C 0.1788 -0.5569 2.6575
H 1.1951 0.4765 -2.3644
H 0.4963 0.4897 0.0193
O -0.0729 4.5205 -2.4864
C -0.2729 -2.8416 2.3103
H 0.1960 2.4793 -1.3538
F -2.2030 -0.8849 -1.2785
C 1.4339 -1.7343 0.7962
H -0.3813 1.8941 -4.2863
O 2.4045 -0.7196 0.9338
H 1.9210 -2.7156 0.7597
H 2.8960 -1.0790 2.9259
C -1.4679 -0.2127 -0.2986
H -0.3956 -0.1407 -2.8108
C 0.0085 -0.1842 -0.6935
C 0.1430 0.4590 -2.0729
H -3.0657 1.1551 0.0659
H 3.8753 -1.9481 1.7215
H -1.4837 1.7377 0.5673
C 0.7961 -1.4936 -0.5815
H 4.0761 -0.1943 1.9363
H 0.7219 0.3551 2.4483
C -1.8603 1.9140 -1.5609
H -1.6314 -0.7543 0.6317
H -2.1925 2.9483 -1.4800
H -1.8123 -3.5209 3.6656
N -0.7263 -0.4649 3.6277

Vibrational wavenumbers, cm⁻¹: 21, 28, 36, 61, 76, 84, 96, 116, 126, 159, 162, 169, 199, 213, 225, 237, 260, 280, 312, 338, 379, 380, 406, 427, 444, 451, 480, 499, 575, 601, 623, 662, 673, 714, 732, 767, 778, 812, 838, 865, 883, 892, 916, 920, 944, 960, 972, 988, 997, 1006, 1014, 1027, 1068, 1071, 1090, 1097, 1120, 1128, 1147, 1152, 1164, 1173, 1186, 1188, 1217, 1225, 1235, 1255, 1265, 1296, 1301, 1310, 1325, 1336, 1338, 1355, 1357, 1370, 1377, 1383, 1395, 1400, 1408, 1418, 1422, 1480, 1484, 1484, 1491, 1502, 1504, 1518, 1596, 1632, 1708, 3007, 3013, 3026, 3035, 3043, 3044, 3054, 3076, 3084, 3096, 3097, 3102, 3106, 3153, 3160, 3189, 3191, 3208, 3846
Zero-point energy: 8.885 eV
Entropy at 298.15 K (vibrations below 60 cm^-1 counted as 60): 616.2 J/(mol K)
Rotational constants (GHz): 0.432, 0.170, 0.169

## CO[C@@H](c1cncc(CN)n1)c1nnns1, C8H10N6OS

26
CO[C@@H](c1cncc(CN)n1)c1nnns1
C -3.2319 1.9471 -0.4411
N 0.5224 -0.9271 -0.0726
N 1.0326 -0.4910 -2.7798
H -0.6068 0.7750 -2.7335
H -3.1203 2.4861 0.5013
N 2.8110 -1.9032 1.4344
C 2.3977 -2.4492 0.1514
N 0.0321 2.4210 3.0062
C 1.7834 -1.3049 -2.0411
N -1.4908 0.9199 2.3636
H 3.2828 -2.7331 -0.4172
H 2.6132 -1.7912 -2.5382
C 1.5400 -1.5318 -0.6859
C -0.9248 1.1667 1.2097
H -2.1117 -0.2376 0.2069
H 1.8353 -3.3650 0.3403
H -3.6275 2.6165 -1.1975
H 1.9910 -1.6007 1.9452
N -0.9198 1.6463 3.3587
C 0.0145 0.1074 -2.1571
S 0.3175 2.3127 1.3535
H -3.9183 1.1111 -0.2923
O -1.9802 1.4844 -0.9263
C -1.3879 0.5353 -0.0772
C -0.2360 -0.1147 -0.8067
H 3.3826 -1.0799 1.2954

Vibrational wavenumbers, cm⁻¹: 15, 18, 40, 55, 79, 123, 137, 160, 192, 214, 236, 294, 299, 318, 367, 398, 457, 462, 529, 592, 624, 627, 665, 690, 702, 756, 769, 817, 884, 897, 932, 933, 973, 986, 1034, 1036, 1040, 1118, 1148, 1161, 1186, 1190, 1203, 1220, 1232, 1272, 1278, 1287, 1331, 1359, 1381, 1401, 1448, 1472, 1475, 1486, 1490, 1503, 1514, 1589, 1622, 1672, 3014, 3021, 3050, 3089, 3100, 3160, 3176, 3224, 3499, 3583
Zero-point energy: 5.288 eV
Entropy at 298.15 K (vibrations below 60 cm^-1 counted as 60): 519.8 J/(mol K)
Rotational constants (GHz): 0.677, 0.388, 0.283